Reaction enthalpies from bond strengths (computed, isolated molecules, 298.15 K, bond dissociation enthalpies in kJ/mol, machine-learned potential, ±2 kJ/mol):

CC(=O)NCN=CCC#N + Br → CC(=O)NCBr + N#CCC=N; broken C-N in CC(=O)NCN=CCC#N 304.3, Br-H in Br 364.7; formed C-Br in CC(=O)NCBr 269.9, N-H in N#CCC=N 384.0; ΔH 669.0 - 653.9 = 15.1 kJ/mol